Reaction thermochemistry (calculated, isolated molecules, 298.15 K, from a machine-learned potential, ±0.7 kcal/mol)

reaction: type, heat of reaction (kcal/mol)
CC1C=CCCC1c1ccco1 + acetaldehyde (CC=O) ⇌ CC(=O)C1C=CCCC1c1ccco1 + methane (C): reverse of the exchange of groups with methane, -8.6
O=C(CCl)C1C=CCCC1c1ccco1 + hydrogen chloride (Cl) ⇌ CC(=O)C1C=CCCC1c1ccco1 + chlorine (ClCl): reverse of the chlorination of a saturated carbon, 25.2
O=C(CCl)C1CC=CCC1 + hydrogen chloride (Cl) ⇌ CC(=O)C1CC=CCC1 + chlorine (ClCl): reverse of the chlorination of a saturated carbon, 25.0
CC(=O)C1CCC(Br)CC1 ⇌ CC(=O)C1CC=CCC1 + hydrogen bromide (Br): reverse of the addition of hydrogen bromide to the C=C bond, 18.2
CC(O)(O)C1CCC=CC1CC(=O)O ⇌ CC(=O)C1CCC=CC1CC(=O)O + water (O): reverse of the hydration of the carbonyl group, 3.8
CC(=O)C1CCC=CC1(Cl)CC(=O)O + hydrogen chloride (Cl) ⇌ CC(=O)C1CCC=CC1CC(=O)O + chlorine (ClCl): reverse of the chlorination of a saturated carbon, 30.4
CC(O)C1CCC=CC1F ⇌ CC(=O)C1CCC=CC1F + hydrogen ([H][H]): reverse of the hydrogenation of the C=O bond, 14.4
CC(=O)C1CCC(Br)C(Br)C1F ⇌ CC(=O)C1CCC=CC1F + bromine (BrBr): reverse of the addition of bromine to the C=C bond, 28.9